## Electron affinities of radicals (calculated, isolated molecules, 298.15 K, ±0.02 eV)

| radical | anion | electron affinity (eV) |
| --- | --- | --- |
| Cc1ccc(C(C[S])N=O)cc1 | Cc1ccc(C(C[S-])N=O)cc1 | 2.455 |
| [O]C(=O)C=CC=CC=O | O=CC=CC=CC(=O)[O-] | 3.923 |